Molecules relaxed and distorted, computed positions (Å). Atoms in the order of the SMILES, hydrogens last

# [SiH3]/C=C/C=C/C=C/C1CC1

Relaxed:
atom	x (Å)	y (Å)	z (Å)
Si1	-2.07	3.43	-3.79
C2	-0.92	2.21	-3.01
C3	-1.04	1.80	-1.73
C4	-0.16	0.85	-1.09
C5	-0.31	0.46	0.19
C6	0.57	-0.48	0.85
C7	0.41	-0.86	2.13
C8	1.25	-1.84	2.86
C9	0.89	-3.31	2.80
C10	2.14	-2.80	2.13
H11	-3.07	3.84	-2.79
H12	-1.34	4.62	-4.27
H13	-2.77	2.84	-4.96
H14	-0.10	1.79	-3.59
H15	-1.85	2.20	-1.12
H16	0.65	0.44	-1.68
H17	-1.12	0.88	0.78
H18	1.39	-0.88	0.27
H19	-0.41	-0.42	2.70
H20	1.60	-1.50	3.82
H21	0.06	-3.58	2.16
H22	0.98	-3.89	3.70
H23	2.15	-2.78	1.06
H24	3.09	-3.04	2.59

0.15 eV higher:
atom	x (Å)	y (Å)	z (Å)
Si1	-2.07	3.43	-3.79
C2	-0.92	2.21	-3.01
C3	-1.04	1.80	-1.73
C4	-0.16	0.85	-1.09
C5	-0.31	0.46	0.19
C6	0.57	-0.48	0.85
C7	0.41	-0.86	2.13
C8	1.25	-1.84	2.86
C9	0.89	-3.31	2.80
C10	2.14	-2.80	2.13
H11	-3.07	3.84	-2.79
H12	-1.34	4.62	-4.27
H13	-2.77	2.84	-4.96
H14	-0.10	1.79	-3.59
H15	-1.85	2.20	-1.12
H16	0.65	0.44	-1.68
H17	-1.12	0.88	0.78
H18	1.39	-0.88	0.27
H19	-0.41	-0.42	2.70
H20	1.60	-1.50	3.82
H21	0.06	-3.58	2.16
H22	0.98	-3.89	3.70
H23	2.15	-2.78	1.14
H24	3.09	-3.04	2.59

# C=C[C@H](S/C=C\CF)[S@](C)=O

6.74 eV higher:
atom	x (Å)	y (Å)	z (Å)
C1	2.93	1.69	-1.44
C2	1.68	1.27	-1.38
C3	1.09	0.22	-0.30
S4	-0.09	-0.91	-0.75
C5	-0.19	-1.83	0.87
C6	-1.45	-2.49	0.80
C7	-2.85	-2.58	0.20
F8	-3.59	-2.62	1.21
S9	0.48	1.13	1.26
C10	-0.61	2.19	0.02
O11	1.55	2.12	1.55
H12	3.24	2.31	-2.00
H13	3.47	1.37	-0.48
H14	0.86	1.34	-2.05
H15	2.10	-0.29	0.32
H16	0.93	-2.10	1.34
H17	-1.39	-3.09	1.93
H18	-2.77	-1.65	-0.22
H19	-2.71	-3.52	-0.38
H20	0.15	2.92	-0.56
H21	-1.14	3.04	0.85
H22	-1.41	1.67	-0.41

Relaxed:
atom	x (Å)	y (Å)	z (Å)
C1	2.82	1.65	-1.38
C2	1.63	1.07	-1.37
C3	1.14	0.25	-0.23
S4	-0.09	-0.94	-0.77
C5	-0.24	-1.92	0.67
C6	-1.34	-2.61	1.00
C7	-2.61	-2.59	0.23
F8	-3.68	-2.51	1.12
S9	0.48	1.29	1.16
C10	-0.64	2.32	0.20
O11	1.60	2.16	1.58
H12	3.13	2.28	-2.20
H13	3.51	1.51	-0.56
H14	0.93	1.23	-2.19
H15	1.97	-0.27	0.26
H16	0.65	-2.00	1.28
H17	-1.32	-3.25	1.87
H18	-2.66	-1.73	-0.44
H19	-2.75	-3.50	-0.35
H20	-0.05	2.92	-0.48
H21	-1.14	2.95	0.92
H22	-1.36	1.69	-0.32

# C[C@H](CC=O)c1ccncc1

Relaxed:
atom	x (Å)	y (Å)	z (Å)
C1	-0.69	-1.37	1.33
C2	0.01	-0.08	0.89
C3	-0.89	1.13	1.09
C4	-1.10	1.52	2.53
O5	-0.52	1.01	3.46
C6	0.47	-0.17	-0.54
C7	1.81	-0.07	-0.88
C8	2.19	-0.15	-2.22
N9	1.33	-0.33	-3.22
C10	0.04	-0.43	-2.89
C11	-0.43	-0.36	-1.59
H12	-0.03	-2.23	1.21
H13	-0.97	-1.30	2.38
H14	-1.59	-1.54	0.74
H15	0.89	0.06	1.52
H16	-0.49	2.02	0.59
H17	-1.88	0.97	0.64
H18	-1.82	2.34	2.70
H19	2.56	0.08	-0.12
H20	3.24	-0.08	-2.49
H21	-0.65	-0.57	-3.72
H22	-1.49	-0.45	-1.41

5.24 eV higher:
atom	x (Å)	y (Å)	z (Å)
C1	-0.58	-1.47	1.36
C2	0.03	-0.03	0.88
C3	-0.89	1.22	1.10
C4	-0.98	1.55	2.59
O5	-0.62	0.98	3.50
C6	0.55	-0.09	-0.54
C7	1.72	-0.10	-0.83
C8	2.20	-0.15	-2.17
N9	1.47	-0.27	-3.27
C10	0.00	-0.44	-2.84
C11	-0.42	-0.27	-1.55
H12	-0.07	-2.10	1.19
H13	-1.03	-1.31	2.39
H14	-1.66	-1.72	0.71
H15	0.82	0.12	1.50
H16	-0.40	2.01	0.54
H17	-1.84	0.95	0.61
H18	-1.84	2.20	2.69
H19	2.54	0.21	-0.13
H20	3.20	-0.04	-2.46
H21	-0.63	-0.65	-3.74
H22	-1.46	-0.43	-1.37

# C[Si](C)(C)[C@H](C=O)/C=C\C(F)(F)F

Relaxed:
atom	x (Å)	y (Å)	z (Å)
C1	-2.06	1.84	-0.33
Si2	-1.05	0.37	0.20
C3	-2.04	-1.20	0.08
C4	-0.39	0.62	1.92
C5	0.44	0.20	-1.01
C6	-0.13	0.27	-2.39
O7	-0.46	-0.69	-3.05
C8	1.14	-1.09	-0.76
C9	2.18	-1.37	0.03
C10	2.97	-0.44	0.87
F11	2.88	-0.76	2.18
F12	2.61	0.84	0.77
F13	4.28	-0.51	0.56
H14	-1.46	2.74	-0.39
H15	-2.52	1.67	-1.31
H16	-2.86	2.02	0.38
H17	-2.96	-1.12	0.66
H18	-1.48	-2.06	0.46
H19	-2.31	-1.41	-0.96
H20	-1.22	0.71	2.62
H21	0.21	1.53	2.00
H22	0.23	-0.22	2.25
H23	1.06	1.08	-0.83
H24	-0.30	1.29	-2.77
H25	0.70	-1.92	-1.29
H26	2.54	-2.39	0.09

1.83 eV higher:
atom	x (Å)	y (Å)	z (Å)
C1	-2.10	1.78	-0.33
Si2	-1.00	0.39	0.21
C3	-1.95	-1.23	0.11
C4	-0.35	0.62	1.88
C5	0.44	0.19	-0.97
C6	-0.07	0.27	-2.38
O7	-0.46	-0.70	-3.11
C8	1.19	-1.13	-0.72
C9	2.20	-1.39	0.06
C10	2.96	-0.48	0.82
F11	2.87	-0.69	2.20
F12	2.62	0.81	0.75
F13	4.24	-0.49	0.54
H14	-1.45	2.77	-0.37
H15	-2.51	1.62	-1.32
H16	-2.84	1.96	0.35
H17	-2.95	-1.09	0.60
H18	-1.54	-1.97	0.47
H19	-2.33	-1.40	-0.91
H20	-1.22	0.67	2.66
H21	0.13	1.54	2.06
H22	0.18	-0.21	2.31
H23	1.11	1.03	-0.85
H24	-0.34	1.30	-2.77
H25	0.71	-1.94	-1.27
H26	2.53	-2.37	0.10

# C#C/C=C\C(=C)C1CC1

2.99 eV higher:
atom	x (Å)	y (Å)	z (Å)
C1	0.74	-3.06	-0.34
C2	0.72	-2.15	-1.06
C3	0.66	-0.91	-1.93
C4	0.18	0.26	-1.75
C5	-0.40	0.79	-0.66
C6	-0.77	2.14	-0.71
C7	-0.52	0.12	0.56
C8	-0.61	0.76	2.06
C9	0.55	-0.11	1.59
H10	0.80	-4.00	0.29
H11	1.04	-1.34	-2.92
H12	0.28	0.81	-2.54
H13	-0.59	2.68	-1.56
H14	-1.06	2.73	0.18
H15	-1.09	-0.90	0.48
H16	-1.19	0.18	2.77
H17	-0.64	1.78	2.04
H18	1.00	-0.87	2.01
H19	1.48	0.62	1.45

Relaxed:
atom	x (Å)	y (Å)	z (Å)
C1	0.70	-3.07	-0.35
C2	0.64	-2.08	-1.04
C3	0.62	-1.00	-1.97
C4	0.17	0.26	-1.78
C5	-0.40	0.88	-0.58
C6	-0.78	2.16	-0.66
C7	-0.53	0.08	0.66
C8	-0.62	0.73	2.01
C9	0.64	0.01	1.61
H10	0.74	-3.92	0.29
H11	1.00	-1.25	-2.95
H12	0.24	0.92	-2.64
H13	-0.65	2.72	-1.57
H14	-1.23	2.67	0.18
H15	-1.07	-0.85	0.55
H16	-1.26	0.26	2.74
H17	-0.58	1.81	2.06
H18	0.86	-0.94	2.07
H19	1.50	0.62	1.37

# NC(=O)/C=C/C=N\C1CCC1

Relaxed:
atom	x (Å)	y (Å)	z (Å)
N1	0.15	0.19	-4.73
C2	-0.29	0.12	-3.45
O3	-1.46	0.30	-3.15
C4	0.76	-0.21	-2.45
C5	0.44	-0.29	-1.15
C6	1.45	-0.60	-0.13
N7	1.28	-0.68	1.13
C8	-0.04	-0.46	1.67
C9	-0.50	1.00	1.87
C10	-1.15	0.57	3.20
C11	-0.21	-0.66	3.19
H12	-0.51	0.41	-5.46
H13	1.11	0.05	-4.97
H14	1.77	-0.37	-2.78
H15	-0.59	-0.12	-0.86
H16	2.46	-0.75	-0.50
H17	-0.80	-1.03	1.13
H18	0.36	1.64	2.04
H19	-1.13	1.44	1.10
H20	-2.19	0.28	3.07
H21	-1.07	1.25	4.04
H22	-0.60	-1.62	3.54
H23	0.74	-0.45	3.68

5.92 eV higher:
atom	x (Å)	y (Å)	z (Å)
N1	0.28	0.18	-4.78
C2	-0.23	0.18	-3.43
O3	-1.50	0.23	-3.07
C4	0.73	-0.23	-2.43
C5	0.54	-0.26	-1.08
C6	1.44	-0.59	-0.16
N7	1.34	-0.67	1.10
C8	-0.01	-0.42	1.57
C9	-0.67	1.02	1.78
C10	-1.21	0.50	3.15
C11	-0.18	-0.66	3.15
H12	-0.44	0.41	-5.52
H13	1.16	0.12	-4.97
H14	1.74	-0.37	-2.87
H15	-0.71	-0.17	-0.82
H16	2.47	-0.63	-0.40
H17	-0.97	-1.02	1.09
H18	0.37	1.67	1.93
H19	-1.21	1.33	1.20
H20	-2.15	0.32	2.98
H21	-1.04	1.30	4.21
H22	-0.56	-1.56	3.46
H23	0.81	-0.39	3.71